Calculated positions (Å), a relaxed molecule. Atoms in the order of the SMILES, hydrogens last

# N#C[C@@](O)(Cc1ccccc1)C(F)(F)F

23
N#C[C@@](O)(Cc1ccccc1)C(F)(F)F
N -2.62 -0.37 1.68
C -1.60 -0.85 1.41
C -0.29 -1.41 1.03
O -0.38 -2.14 -0.17
C 0.76 -0.28 0.95
C 0.46 0.65 -0.20
C -0.39 1.74 -0.04
C -0.70 2.55 -1.12
C -0.15 2.29 -2.37
C 0.71 1.22 -2.54
C 1.01 0.40 -1.46
C 0.13 -2.43 2.10
F -0.75 -3.43 2.18
F 0.20 -1.84 3.29
F 1.32 -2.95 1.82
H -0.44 -1.50 -0.89
H 1.73 -0.75 0.82
H 0.76 0.26 1.89
H -0.83 1.94 0.93
H -1.36 3.40 -0.98
H -0.39 2.93 -3.21
H 1.14 1.01 -3.51
H 1.70 -0.43 -1.59